Calculated bonds broken and formed (isolated molecules, 298.15 K, bond dissociation enthalpies in kJ/mol, ±2 kJ/mol)

CC(=O)Nc1cc(C#N)ccn1 + C -> CNC(C)=O + N#Cc1ccncc1
Broken: N-C in CC(=O)Nc1cc(C#N)ccn1 466.9, C-H in C 438.0
Formed: N-C in CNC(C)=O 394.4, C-H in N#Cc1ccncc1 452.3
ΔH = 904.9 - 846.7 = 58.2 kJ/mol